Calculated geometry (gas phase, Å, at the energy minimum)

27
C11H16
H -1.60 1.44 0.27
H -0.86 0.25 2.98
H 1.03 1.60 1.82
H 2.37 -2.55 -1.41
C 0.79 -0.93 0.96
H 0.70 0.76 -1.30
H 0.75 2.29 0.22
H -2.37 -0.03 2.11
H -3.05 0.82 -3.21
H -0.01 -2.16 -1.69
C 1.99 -1.56 -1.13
C -2.19 0.58 -2.65
H 2.74 -0.84 -1.47
H 2.65 -1.89 0.96
C -1.20 0.30 -2.01
H 0.80 -1.18 -2.90
C -1.55 0.68 2.25
H 0.75 -0.94 2.04
H -1.96 1.59 2.69
C 0.27 2.00 1.15
C -0.85 0.99 0.93
H -1.21 -1.00 0.26
C 1.85 -1.48 0.36
C -0.01 -0.06 -1.24
H -0.13 2.91 1.60
C -0.37 -0.30 0.24
C 0.66 -1.31 -1.83
SMILES: C#C[C@@H]1CCC=C[C@H]1C(C)C

27
C9H16O2
H 1.93 -0.46 -0.28
H 1.50 1.23 -1.56
H -1.68 -0.73 -1.87
H -2.08 2.25 -1.24
H -2.57 0.95 -0.15
C -1.75 1.61 -0.42
H 2.42 -1.71 1.69
C 0.17 0.47 1.64
O 0.41 -3.70 1.05
C 0.61 1.76 -1.21
H 0.91 -1.89 -0.59
C 1.08 -1.05 0.08
H 0.90 2.39 -0.36
C -0.52 0.80 -0.85
C -0.88 -0.02 -2.09
H 0.25 -2.86 2.88
H 0.28 2.42 -2.01
H -1.01 -0.83 0.44
H -1.22 0.63 -2.89
H -1.52 2.25 0.43
C 0.61 -2.81 1.84
C -0.15 -0.17 0.29
O 0.91 -0.50 2.38
H 0.78 1.37 1.52
H -0.02 -0.58 -2.45
H -0.72 0.73 2.22
C 1.35 -1.53 1.50
SMILES: CC(C)(C)[C@@H]1CO[C@@H](C=O)C1

20
C7H10N2O
H 1.55 1.90 0.35
C 1.14 4.32 -0.32
C -0.11 0.79 -0.18
H 1.58 4.54 -1.29
N -0.14 -2.74 0.45
H 0.59 5.19 0.01
N 0.64 1.95 -0.06
C 0.17 3.18 -0.49
C -0.73 -5.04 0.62
C 0.31 -0.42 0.22
H -1.99 -3.57 -0.21
C -0.52 -1.58 0.07
H 1.28 -0.56 0.68
H -1.08 0.95 -0.64
H 0.23 -5.26 1.08
H 1.94 4.10 0.39
O -0.92 3.31 -0.99
H -1.42 -5.85 0.46
C -1.03 -3.79 0.25
H -1.51 -1.43 -0.39
SMILES: C=C/N=C/C=C/NC(C)=O

25
C6H14N4Si
H -0.31 -2.81 -0.83
H 2.15 -2.33 1.79
H 1.26 -1.28 2.88
H -1.03 0.52 1.74
N -0.26 2.52 -2.39
N -0.81 1.37 -2.14
Si 0.56 -0.92 0.52
H -1.71 -1.06 1.44
H -2.17 -0.46 -0.93
C 1.76 0.47 0.18
C -1.99 0.31 -0.18
C 0.41 -2.01 -0.98
H 2.78 0.08 0.11
H 1.54 0.99 -0.75
H 1.75 1.21 0.99
N -1.08 2.63 -0.33
H 0.10 -1.43 -1.85
H -2.96 0.66 0.18
C -1.31 1.44 -0.88
C 1.17 -1.90 1.99
C -1.15 -0.25 0.97
H -0.10 4.19 -1.23
N -0.43 3.24 -1.30
H 0.49 -2.72 2.23
H 1.37 -2.47 -1.22
SMILES: C[Si](C)(C)CCc1nn[nH]n1